**Computed electron affinities of radicals (gas phase, 298.15 K, ±2 kJ/mol)**

{"radical": "N#C[CH]Cc1cccc(Br)c1", "anion": "N#C[CH-]Cc1cccc(Br)c1", "electron_affinity_kj_per_mol": 173}
{"radical": "N#C[CH]Cc1cccc(C(F)(F)F)c1", "anion": "N#C[CH-]Cc1cccc(C(F)(F)F)c1", "electron_affinity_kj_per_mol": 180}